Bond dissociation enthalpy by substituent, computed (gas phase, 298.15 K, ±2 kJ/mol):

| substituent | molecule | product | bond dissociation enthalpy (kJ/mol) |
| --- | --- | --- | --- |
| trimethylsilyl | C[Si](C)(C)CN(C=O)Cc1ccco1 | C[Si](C)(C)C[N]Cc1ccco1 + [CH]=O | 382.2 |
| H | CN(C=O)Cc1ccco1 | C[N]Cc1ccco1 + [CH]=O | 397.1 |
| mercapto | O=CN(CS)Cc1ccco1 | [CH]=O + SC[N]Cc1ccco1 | 398.1 |
| methoxy | COCN(C=O)Cc1ccco1 | COC[N]Cc1ccco1 + [CH]=O | 400.1 |
| hydroxy | O=CN(CO)Cc1ccco1 | [CH]=O + OC[N]Cc1ccco1 | 401.3 |
| vinyl | C=CCN(C=O)Cc1ccco1 | C=CC[N]Cc1ccco1 + [CH]=O | 401.4 |

| substituent | molecule | product | bond dissociation enthalpy (kJ/mol) |
| --- | --- | --- | --- |
| carbamoyl | C=CCC(=O)N(C)CC(N)=O | C=CC[C]=O + C[N]CC(N)=O | 377.9 |
| trifluoromethyl | C=CCC(=O)N(C)CC(F)(F)F | C=CC[C]=O + C[N]CC(F)(F)F | 377.9 |
| dimethylamino | C=CCC(=O)N(C)CN(C)C | C=CC[C]=O + C[N]CN(C)C | 378.7 |
| methylsulfonyl | C=CCC(=O)N(C)CS(C)(=O)=O | C=CC[C]=O + C[N]CS(C)(=O)=O | 383.5 |
| hydroxy | C=CCC(=O)N(C)CO | C=CC[C]=O + C[N]CO | 384.8 |
| benzyl | C=CCC(=O)N(C)CCc1ccccc1 | C=CC[C]=O + C[N]CCc1ccccc1 | 386.2 |
| 4-aminophenyl | C=CCC(=O)N(C)Cc1ccc(N)cc1 | C=CC[C]=O + C[N]Cc1ccc(N)cc1 | 388.5 |
| acetamido | C=CCC(=O)N(C)CNC(C)=O | C=CC[C]=O + C[N]CNC(C)=O | 390.5 |

| substituent | molecule | product | bond dissociation enthalpy (kJ/mol) |
| --- | --- | --- | --- |
| cyano | C#CCCC(C)C#N | C#CCC[C](C)C#N + [H] | 382.2 |
| mercapto | C#CCCC(C)S | C#CCC[C](C)S + [H] | 391.8 |
| nitro | C#CCCC(C)[N+](=O)[O-] | C#CCC[C](C)[N+](=O)[O-] + [H] | 395.1 |
| methoxy | C#CCCC(C)OC | C#CCC[C](C)OC + [H] | 400.3 |
| cyclopropyl | C#CCCC(C)C1CC1 | C#CCC[C](C)C1CC1 + [H] | 403.4 |
| aminomethyl | C#CCCC(C)CN | C#CCC[C](C)CN + [H] | 403.5 |
| H | C#CCCCC | C#CCC[CH]C + [H] | 413.5 |
| acetoxy | C#CCCC(C)OC(C)=O | C#CCC[C](C)OC(C)=O + [H] | 418.0 |